## Reaction thermochemistry (calculated, isolated molecules, 298.15 K, machine-learned potential, ±4 kJ/mol)

reaction: type | ΔH (kJ/mol) | ΔG (kJ/mol) | log10 K
CN(C)C#CC1CN1C + C (methane) -> C#CN(C)C (dimethylaminoacetylene) + CC1CN1C: exchange of groups with methane | 18 | 12 | -2.1
CN(C)C#CC1CN1C + [H][H] (hydrogen) -> CN(C)C=CC1CN1C: hydrogenation of the C#C bond to C=C | -197 | -156 | 27.4
CN(C)C#CC1CN1C + ClCl (chlorine) -> CN(C)C#CC1C(Cl)N1C + Cl (hydrogen chloride): chlorination of a saturated carbon | -126 | -125 | 21.8
CN(C)C#CC1CN1C + ClCl (chlorine) -> CN(C)C#CC1CN1CCl + Cl (hydrogen chloride): chlorination of a saturated carbon | -131 | -129 | 22.6
CN(C)C#Cc1cnnc(C(=O)NC(F)F)c1 + C (methane) -> Cc1cc(C#CN(C)C)cnn1 + O=CNC(F)F: exchange of groups with methane | 55 | 40 | -7.0
CN(C)C#Cc1cnnc(C(=O)NC(F)F)c1 + O[N+](=O)[O-] (nitric acid) -> CN(C)C#Cc1cc(C(=O)NC(F)F)nnc1[N+](=O)[O-] + O (water): nitration of the aromatic ring with nitric acid | -98 | -94 | 16.4
CN(C)C#Cc1cnnc(C(=O)NC(F)F)c1 + O (water) -> CN(C)C#Cc1cnnc(C(=O)O)c1 + NC(F)F: hydrolysis of the C(=O)-N bond | 12 | 6 | -1.1
CN(C)C#Cc1cnnc(C(=O)NC(F)F)c1 + C (methane) -> C#CN(C)C (dimethylaminoacetylene) + Cc1cnnc(C(=O)NC(F)F)c1: exchange of groups with methane | 35 | 24 | -4.2
CN(C)C(=NO)N(O)c1oc(C(F)(F)Cl)cc1F + [H][H] (hydrogen) -> CN(C)C(NO)N(O)c1oc(C(F)(F)Cl)cc1F: hydrogenation of the C=N bond | -50 | -12 | 2.2
CN(C)C(=NO)N(O)c1oc(C(F)(F)Cl)cc1F + ClCl (chlorine) -> CN(CCl)C(=NO)N(O)c1oc(C(F)(F)Cl)cc1F + Cl (hydrogen chloride): chlorination of a saturated carbon | -131 | -127 | 22.3
CN(C)C(=NO)N(O)c1oc(C(F)(F)Cl)cc1F + ClCl (chlorine) -> CN(C)C(=NO)N(O)c1oc(C(F)(F)Cl)c(Cl)c1F + Cl (hydrogen chloride): chlorination of the aromatic ring | -93 | -90 | 15.8
CN(C)C(=NO)N(O)c1oc(C(F)(F)Cl)cc1F + O (water) -> CN(C)C(=NO)N(O)c1oc(C(O)(F)F)cc1F + Cl (hydrogen chloride): exchange of chlorine for hydroxyl | -40 | -39 | 6.8